## Effects of one substituent (calculated, gas phase, 298.15 K, from a machine-learned potential, ±3 kJ/mol)

### Bond dissociation enthalpy

substituent     molecule                product                          bond dissociation enthalpy (kJ/mol)
ethyl           CCCC(=O)OCCN            CCCC([O])=O + [CH2]CN            377.0
benzyl          NCCOC(=O)CCc1ccccc1     [CH2]CN + [O]C(=O)CCc1ccccc1     384.9
formyl          NCCOC(=O)CC=O           [CH2]CN + [O]C(=O)CC=O           389.0
nitro           NCCOC(=O)C[N+](=O)[O-]  [CH2]CN + [O]C(=O)C[N+](=O)[O-]  396.9
methylsulfonyl  CS(=O)(=O)CC(=O)OCCN    CS(=O)(=O)CC([O])=O + [CH2]CN    397.7

substituent    molecule                     product                              bond dissociation enthalpy (kJ/mol)
amino          Nc1ccc2ccc(-c3ccccc3)cc2n1   Nc1c[c]c2ccc(-c3ccccc3)cc2n1 + [H]   470.8
mercapto       Sc1ccc2ccc(-c3ccccc3)cc2n1   Sc1c[c]c2ccc(-c3ccccc3)cc2n1 + [H]   471.0
hydroxymethyl  OCc1ccc2ccc(-c3ccccc3)cc2n1  OCc1c[c]c2ccc(-c3ccccc3)cc2n1 + [H]  471.2
bromo          Brc1ccc2ccc(-c3ccccc3)cc2n1  Brc1c[c]c2ccc(-c3ccccc3)cc2n1 + [H]  471.7
chloro         Clc1ccc2ccc(-c3ccccc3)cc2n1  Clc1c[c]c2ccc(-c3ccccc3)cc2n1 + [H]  472.4

### Loss of hydrogen from the alcohol

substituent        molecule                     product                                reaction enthalpy (kJ/mol)
trimethylsilyl     C[Si](C)(C)CC(=O)C(O)C(=O)O  C[Si](C)(C)CC(=O)C(=O)C(=O)O + [H][H]  123.9
vinyl              C=CCC(=O)C(O)C(=O)O          C=CCC(=O)C(=O)C(=O)O + [H][H]          126.0
cyano              N#CCC(=O)C(O)C(=O)O          N#CCC(=O)C(=O)C(=O)O + [H][H]          127.5
4-fluorophenyl     O=C(O)C(O)C(=O)Cc1ccc(F)cc1  O=C(O)C(=O)C(=O)Cc1ccc(F)cc1 + [H][H]  127.7
dimethylphosphino  CP(C)CC(=O)C(O)C(=O)O        CP(C)CC(=O)C(=O)C(=O)O + [H][H]        129.3